## Reaction enthalpies from bond strengths (computed, isolated molecules, 298.15 K, bond dissociation enthalpies in kJ/mol, machine-learned potential, ±2 kJ/mol)

C=CC=C(C(C)=O)C(=O)C1CC1 + chloromethane, CCl -> C=CC=C(C)C(=O)C1CC1 + acetyl chloride, CC(=O)Cl: ΔH -38.9 kJ/mol
  broken: C-C in C=CC=C(C(C)=O)C(=O)C1CC1 387.4, C-Cl in chloromethane, CCl 349.7
  formed: C-C in C=CC=C(C)C(=O)C1CC1 423.6, C-Cl in acetyl chloride, CC(=O)Cl 352.4

C=CC=C(C)C=O + chlorine, ClCl -> C=CC=C(C)C(=O)Cl + hydrogen chloride, Cl: ΔH -156.2 kJ/mol
  broken: C-H in C=CC=C(C)C=O 381.0, Cl-Cl in chlorine, ClCl 242.0
  formed: C-Cl in C=CC=C(C)C(=O)Cl 348.1, H-Cl in hydrogen chloride, Cl 431.1

C=CC=C(C=O)C(=O)C(=O)OC + water, O -> COC(=O)O + C=CC=C(C=O)C=O: ΔH -18.8 kJ/mol
  broken: C-C in C=CC=C(C=O)C(=O)C(=O)OC 328.1, O-H in water, O 496.4
  formed: C-O in COC(=O)O 468.3, C-H in C=CC=C(C=O)C=O 375.0